Enthalpies of isomers, computed (isolated molecules, 298.15 K)

**C10H17OP (±0.9 kJ/mol)**

isomer	ΔH relative to the lowest isomer listed (kJ/mol)
C=C[C@H](O/C=C\C1CC1)P(C)C	0
C=C[C@H](O/C=C/C1CC1)P(C)C	2

**C6H11NO3 (±1.9 kJ/mol)**

isomer	ΔH relative to the lowest isomer listed (kJ/mol)
O=[N+]([O-])[C@H]1CCC[C@H](O)C1	0
O=[N+]([O-])[C@@H]1CC[C@@H](O)CC1	1
O=[N+]([O-])[C@H]1CC[C@@H](CO)C1	30
CO[C@H]1CC[C@H]([N+](=O)[O-])C1	64
COC[C@H]1CC[C@@H]1[N+](=O)[O-]	145